# Enthalpies of isomers (calculated, isolated molecules, 298.15 K, ±1.2 kJ/mol)

## C5H7NO2

isomer: ΔH relative to the lowest isomer listed (kJ/mol)
C[C@H]1CC(=O)NC1=O: 0.0
O=C/N=C/C=C/CO: 236.3
NC(=C=O)C[C@H]1CO1: 342.3
CCC#CC[N+](=O)[O-]: 530.3

## C6H11NO2

CC/C(CC(C)=O)=N/O: 0.0
CC/C(CC(C)=O)=N\O: 1.5